## Computed enthalpies of homolysis (isolated molecules, 298.15 K, machine-learned potential, ±0.5 kcal/mol)

### Fc1cc(S)ccn1

bond,radicals formed,enthalpy of homolysis (kcal/mol)
C-F,[F] (fluorine atom) + Sc1c[c]ncc1,126.1
C-S,Fc1c[c]ccn1 + [SH] (sulfanyl radical),88.4
C-H,Fc1[c]c(S)ccn1 + [H] (hydrogen atom),115.2
S-H,Fc1cc([S])ccn1 + [H] (hydrogen atom),84.8
C-H,Fc1cc(S)[c]cn1 + [H] (hydrogen atom),115.5
C-H,Fc1cc(S)c[c]n1 + [H] (hydrogen atom),108.7

### Fc1ccnc(F)c1

bond,radicals formed,enthalpy of homolysis (kcal/mol)
C-F,[F] (fluorine atom) + Fc1c[c]ccn1,126.4
C-F,Fc1c[c]ncc1 + [F] (fluorine atom),126.2
C-H,Fc1[c]cnc(F)c1 + [H] (hydrogen atom),117.2
C-H,Fc1c[c]nc(F)c1 + [H] (hydrogen atom),109.2
C-H,Fc1[c]c(F)ncc1 + [H] (hydrogen atom),117.7

### N#Cc1cc(F)ccn1

bond,radicals formed,enthalpy of homolysis (kcal/mol)
C-C,[C]#N + Fc1c[c]ncc1,125.2
C-F,N#Cc1c[c]ccn1 + [F] (fluorine atom),125.9
C-H,N#Cc1[c]c(F)ccn1 + [H] (hydrogen atom),117.2
C-H,N#Cc1cc(F)[c]cn1 + [H] (hydrogen atom),116.5
C-H,N#Cc1cc(F)c[c]n1 + [H] (hydrogen atom),108.8

### N#Cc1cc(N)ccn1

bond,radicals formed,enthalpy of homolysis (kcal/mol)
C-C,[C]#N + Nc1c[c]ncc1,126.7
C-N,N#Cc1c[c]ccn1 + [NH2] (amino radical),107.7
C-H,N#Cc1[c]c(N)ccn1 + [H] (hydrogen atom),115.1
N-H,N#Cc1cc([NH])ccn1 + [H] (hydrogen atom),97.8
C-H,N#Cc1cc(N)[c]cn1 + [H] (hydrogen atom),114.4
C-H,N#Cc1cc(N)c[c]n1 + [H] (hydrogen atom),108.3

### N#Cc1cc(O)ccn1

bond,radicals formed,enthalpy of homolysis (kcal/mol)
C-C,[C]#N + Oc1c[c]ncc1,125.9
C-O,N#Cc1c[c]ccn1 + [OH] (hydroxyl radical),113.2
C-H,N#Cc1[c]c(O)ccn1 + [H] (hydrogen atom),115.2
O-H,N#Cc1cc([O])ccn1 + [H] (hydrogen atom),96.4
C-H,N#Cc1cc(O)[c]cn1 + [H] (hydrogen atom),114.6
C-H,N#Cc1cc(O)c[c]n1 + [H] (hydrogen atom),108.4

### N#Cc1cc(S)ccn1

bond,radicals formed,enthalpy of homolysis (kcal/mol)
C-C,[C]#N + Sc1c[c]ncc1,125.6
C-S,N#Cc1c[c]ccn1 + [SH] (sulfanyl radical),88.3
C-H,N#Cc1[c]c(S)ccn1 + [H] (hydrogen atom),114.7
S-H,N#Cc1cc([S])ccn1 + [H] (hydrogen atom),85.1
C-H,N#Cc1cc(S)[c]cn1 + [H] (hydrogen atom),114.1
C-H,N#Cc1cc(S)c[c]n1 + [H] (hydrogen atom),108.4

### N#Cc1ccnc(F)c1

bond,radicals formed,enthalpy of homolysis (kcal/mol)
C-C,[C]#N + Fc1c[c]ccn1,130.5
C-F,N#Cc1c[c]ncc1 + [F] (fluorine atom),125.9
C-H,N#Cc1[c]cnc(F)c1 + [H] (hydrogen atom),116.6
C-H,N#Cc1c[c]nc(F)c1 + [H] (hydrogen atom),109.6
C-H,N#Cc1[c]c(F)ncc1 + [H] (hydrogen atom),116.9

### NCc1cc(F)ccn1

bond,radicals formed,enthalpy of homolysis (kcal/mol)
C-N,[NH2] (amino radical) + [CH2]c1cc(F)ccn1,75.3
C-C,[CH2]N + Fc1c[c]ncc1,93.0
C-F,NCc1c[c]ccn1 + [F] (fluorine atom),126.3
N-H,[NH]Cc1cc(F)ccn1 + [H] (hydrogen atom),99.5
C-H,N[CH]c1cc(F)ccn1 + [H] (hydrogen atom),80.4
C-H,NCc1[c]c(F)ccn1 + [H] (hydrogen atom),115.7
C-H,NCc1cc(F)[c]cn1 + [H] (hydrogen atom),116.0
C-H,NCc1cc(F)c[c]n1 + [H] (hydrogen atom),107.5